Conformers (calculated, isolated molecules, atoms numbered as in the SMILES, hydrogens last, ±0.1 kcal/mol)

CCc1coc(C(C)(C)C)n1

conformer	shape	ΔE (kcal/mol)
1	C1-C2-C3-C4 -119°; O5-C6-C7-C8 -60°	0.00
2	C1-C2-C3-C4 0°; O5-C6-C7-C8 -61°	0.13

C#CC[C@H](C=C)C[C@H](C=C)Cc1ccccc1

conformer	shape	ΔE (kcal/mol)
1	C2-C3-C4-C5 -177°; C3-C4-C5-C6 -2°; C3-C4-C7-C8 69°; C4-C7-C8-C9 -76°; C7-C8-C9-C10 133°	0.00
2	C2-C3-C4-C5 -63°; C3-C4-C5-C6 117°; C3-C4-C7-C8 -174°; C4-C7-C8-C9 -146°; C7-C8-C9-C10 -121°	0.13
3	C2-C3-C4-C5 -171°; C3-C4-C5-C6 -107°; C3-C4-C7-C8 -172°; C4-C7-C8-C9 -169°; C7-C8-C9-C10 -7°	0.68
4	C2-C3-C4-C5 66°; C3-C4-C5-C6 122°; C3-C4-C7-C8 -66°; C4-C7-C8-C9 75°; C7-C8-C9-C10 -135°	0.72
5	C2-C3-C4-C5 -158°; C3-C4-C5-C6 120°; C3-C4-C7-C8 -62°; C4-C7-C8-C9 -62°; C7-C8-C9-C10 -113°	0.97

C=C(C)C[C@H](C)OC(=O)CC(C)(C)C

conformer	shape	ΔE (kcal/mol)
1	C1-C2-C4-C5 -119°; C2-C4-C5-C6 -175°; C4-C5-O7-C8 -107°; C5-O7-C8-O9 2°; O7-C8-C10-C11 -87°	0.00
2	C1-C2-C4-C5 -109°; C2-C4-C5-C6 -179°; C4-C5-O7-C8 -101°; C5-O7-C8-O9 -3°; O7-C8-C10-C11 -153°	0.03
3	C1-C2-C4-C5 -123°; C2-C4-C5-C6 179°; C4-C5-O7-C8 -155°; C5-O7-C8-O9 1°; O7-C8-C10-C11 99°	0.44
4	C1-C2-C4-C5 15°; C2-C4-C5-C6 -172°; C4-C5-O7-C8 -132°; C5-O7-C8-O9 1°; O7-C8-C10-C11 -87°	0.70
5	C1-C2-C4-C5 116°; C2-C4-C5-C6 -66°; C4-C5-O7-C8 -83°; C5-O7-C8-O9 -2°; O7-C8-C10-C11 150°	1.00

CO[C@H]1CCC[C@H]1COc1ccc(CCO)c(C(=O)O)c1

conformer	shape	ΔE (kcal/mol)
1	C1-O2-C3-C4 81°; C6-C7-C8-O9 -177°; C7-C8-O9-C10 -178°; C8-O9-C10-C11 -180°; C12-C13-C14-C15 -91°	0.00
2	C1-O2-C3-C4 81°; C6-C7-C8-O9 -178°; C7-C8-O9-C10 -178°; C8-O9-C10-C11 178°; C12-C13-C14-C15 -18°	1.25
3	C1-O2-C3-C4 82°; C6-C7-C8-O9 -179°; C7-C8-O9-C10 -176°; C8-O9-C10-C11 -2°; C12-C13-C14-C15 -93°	1.29
4	C1-O2-C3-C4 79°; C6-C7-C8-O9 -161°; C7-C8-O9-C10 -95°; C8-O9-C10-C11 0°; C12-C13-C14-C15 -78°; hydrogen bond O20-H···O16 1.76 Å	1.54
5	C1-O2-C3-C4 81°; C6-C7-C8-O9 -179°; C7-C8-O9-C10 76°; C8-O9-C10-C11 6°; C12-C13-C14-C15 -92°	1.79

CC(=O)NCS(=O)(=O)NCC#N

conformer	shape	ΔE (kcal/mol)
1	C1-C2-N4-C5 173°; C2-N4-C5-S6 88°; N4-C5-S6-O7 -167°; C5-S6-N9-C10 112°; S6-N9-C10-C11 -75°; hydrogen bond N9-H···O3 2.09 Å	0.00
2	C1-C2-N4-C5 176°; C2-N4-C5-S6 -91°; N4-C5-S6-O7 -179°; C5-S6-N9-C10 67°; S6-N9-C10-C11 159°	0.96
3	C1-C2-N4-C5 -171°; C2-N4-C5-S6 92°; N4-C5-S6-O7 -169°; C5-S6-N9-C10 -84°; S6-N9-C10-C11 -178°	1.68
4	C1-C2-N4-C5 175°; C2-N4-C5-S6 -92°; N4-C5-S6-O7 -57°; C5-S6-N9-C10 84°; S6-N9-C10-C11 90°	2.22
5	C1-C2-N4-C5 175°; C2-N4-C5-S6 -92°; N4-C5-S6-O7 -56°; C5-S6-N9-C10 84°; S6-N9-C10-C11 92°	2.33

NC(=O)N1C[C@H]1CO

conformer	shape	ΔE (kcal/mol)
1	H9-N1-C2-O3 -179°; N1-C2-N4-C5 -142°; C5-C6-C7-O8 31°; C6-C7-O8-H16 46°	0.00
2	H9-N1-C2-O3 -168°; N1-C2-N4-C5 141°; C5-C6-C7-O8 147°; C6-C7-O8-H16 -178°	0.77
3	H9-N1-C2-O3 167°; N1-C2-N4-C5 -178°; C5-C6-C7-O8 -2°; C6-C7-O8-H16 65°; hydrogen bond O8-H···O3 1.94 Å	1.24
4	H9-N1-C2-O3 -164°; N1-C2-N4-C5 147°; C5-C6-C7-O8 146°; C6-C7-O8-H16 74°	1.31
5	H9-N1-C2-O3 -12°; N1-C2-N4-C5 159°; C5-C6-C7-O8 -91°; C6-C7-O8-H16 61°	1.62